Computed geometry (gas phase, Å, at the energy minimum):

17
C4H7ClN2O2S
N 1.0207 0.2668 0.3305
H -1.5098 3.2381 0.8494
C 0.6389 -0.8478 -0.3718
C 1.4005 -2.8793 -1.2139
H -1.3284 0.4788 -0.2023
H 2.3412 -3.4147 -1.2464
H 0.6462 -3.4556 -0.6865
N -1.0309 1.3220 0.2753
O -0.4678 -1.0684 -0.8126
S 0.9236 2.5421 1.6291
H 1.9730 0.3077 0.6548
C -1.9931 2.2853 0.6714
O 1.6837 -1.6668 -0.5008
C 0.2404 1.3509 0.7157
H 1.0499 -2.6521 -2.2163
H -2.7685 2.3566 -0.0813
Cl -2.8197 1.8363 2.2055
SMILES: COC(=O)NC(=S)NCCl

20
C5H8N2O4S
H 0.0927 2.4715 3.6983
H -1.4744 1.6520 3.5466
H 0.0397 -0.3327 -4.5995
C -0.4704 -1.0755 -3.9928
N 0.7063 0.2606 -0.8679
H -0.4047 1.2737 4.9257
H 1.1037 -1.2382 1.9128
O 0.6304 -0.0105 -2.2179
N 0.8372 -0.4863 1.2986
C 0.2189 0.6043 1.8581
O -0.2303 1.5523 1.2542
C -0.4458 1.5458 3.8783
O 0.1879 0.4619 3.1839
S 1.5088 -2.2622 -0.5232
H 0.1171 -1.9924 -4.0125
O -1.4729 -0.7538 -1.8151
C -0.5612 -0.6269 -2.5727
C 0.9810 -0.7793 -0.0508
H 0.1033 1.0054 -0.5329
H -1.4673 -1.2700 -4.3711
SMILES: COC(=O)NC(=S)NOC(C)=O